Geometry and vibrations of C#CC/C=N\Cc1ccc(C)cc1, C12H13N, computed (isolated molecules, Å, at the energy minimum)

26
C#CC/C=N\Cc1ccc(C)cc1
C -0.62 -1.50 -0.24
H 0.83 0.55 -2.89
H 0.01 1.11 -1.45
C 0.57 3.74 -3.22
C 1.80 -1.02 -0.80
H -3.46 -1.71 2.62
C 0.68 2.64 -2.74
C 0.62 -1.00 0.15
H -2.42 -1.08 3.90
H -0.20 -0.07 3.31
C -1.57 -0.98 1.93
H 0.46 4.70 -3.66
C 0.76 -0.48 1.44
H -2.65 -1.89 0.32
C 2.14 1.23 -1.33
H -0.74 -1.90 -1.24
H -3.25 0.03 2.81
H 1.43 -1.21 -1.81
H 1.71 -0.08 1.75
C 0.85 1.33 -2.12
N 2.59 0.21 -0.73
H 2.46 -1.84 -0.54
H 2.73 2.15 -1.26
C -1.69 -1.49 0.64
C -2.74 -0.94 2.87
C -0.32 -0.47 2.31

Frequencies (harmonic, cm-1): 12, 20, 28, 32, 104, 141, 162, 254, 289, 318, 342, 378, 410, 414, 485, 488, 557, 617, 648, 650, 660, 715, 732, 801, 822, 856, 864, 958, 972, 986, 989, 999, 1010, 1027, 1041, 1065, 1069, 1131, 1202, 1221, 1234, 1240, 1252, 1305, 1318, 1339, 1365, 1404, 1418, 1442, 1454, 1497, 1502, 1515, 1554, 1622, 1665, 1701, 2181, 3017, 3034, 3039, 3071, 3079, 3106, 3124, 3128, 3162, 3170, 3181, 3195, 3463
Zero-point energy: 5.843 eV
Entropy at 298.15 K (vibrations below 60 cm^-1 counted as 60): 478.1 J/(mol K)
Rotational constants (GHz): 1.356, 0.416, 0.368